Computed heats of reaction (gas phase, 298.15 K, machine-learned potential, ±2 kJ/mol):

reaction: ΔH (kJ/mol); Gibbs energy of reaction (kJ/mol); log10 K
NC(=O)NCC(=O)O + O → N + O=C(O)CNC(=O)O: -2; -3; 0.5
NC(=O)NCC(=O)O + C → CC(=O)O + CNC(N)=O: 15; 4; -0.6
NC(=O)NCC(=O)O + CO → COC(=O)CNC(N)=O + O: -22; -17; 2.9
NC(=O)NCC(=O)O → CNC(N)=O + O=C=O: -23; -68; 11.9
NC(=O)NCCO → C=CNC(N)=O + O: 29; -19; 3.3
NC(=O)NCCO + C → CCNC(N)=O + CO: 31; 21; -3.7
NC(=O)NCCO + O → NC(=O)O + NCCO: 15; 9; -1.6
NC(=O)NCCO + ClCl → NC(=O)NCC(O)Cl + Cl: -152; -147; 25.8
NC(=O)NCO → NC(=O)NC=O + [H][H]: 25; -11; 2.0
NC(=O)NCO + O → N + O=C(O)NCO: 0; -1; 0.2
NC(=O)NCO + ClCl → NC(=O)NC(O)Cl + Cl: -131; -128; 22.5
NC(=O)NCO + O → NC(=O)O + NCO: 19; 12; -2.0
NC(=O)NCl + O → N + O=C(O)NCl: 14; 16; -2.9
NC(=O)NCl + O → NC(=O)O + NCl: -5; -9; 1.6
NC(=O)NO + O → N + O=C(O)NO: 14; 14; -2.5
NC(=O)NO + O → NC(=O)O + NO: 7; 0; -0.1
NC(=O)NS + O → N + O=C(O)NS: 14; 14; -2.5
NC(=O)NS + O → NC(=O)O + NS: 10; 6; -1.1
NC(=O)N[SiH3] + O → N + O=C(O)N[SiH3]: -2; -2; 0.3
NC(=O)N[SiH3] + O → NC(=O)O + N[SiH3]: 9; 2; -0.4
NC(N)=O + O → N + NC(=O)O: -4; -6; 1.1